# Reaction energies, calculated (gas phase, 298.15 K, ±0.03 eV)

reaction                                                                                  type                                                ΔH (eV)  ΔG (eV)  log10 K
C#Cc1cc(Cc2ccccc2)nc(C(C)C)n1 + C -> C#Cc1cc(Cc2ccccc2)nc(C)n1 + CCC                      exchange of groups with methane                     0.199    0.089    -1.5
C#Cc1cc(Cc2ccccc2)ncn1 + ClCl -> C#Cc1cc(C(Cl)c2ccccc2)ncn1 + Cl                          chlorination of a saturated carbon                  -1.176   -1.143   19.3
C#Cc1cc(NC(C)=O)nc(F)n1 + ClCl -> C#Cc1cc(NC(=O)CCl)nc(F)n1 + Cl                          chlorination of a saturated carbon                  -1.104   -1.050   17.8
C#Cc1cc(OC(C)=O)nc(C#C)n1 + O[N+](=O)[O-] -> C#Cc1nc(C#C)c([N+](=O)[O-])c(OC(C)=O)n1 + O  nitration of the aromatic ring with nitric acid     -0.841   -0.779   13.2
C#Cc1cc(S)nc(C(C)C)n1 + ClCl -> C#Cc1nc(C(C)C)nc(S)c1Cl + Cl                              chlorination of the aromatic ring                   -1.172   -1.141   19.3
C#Cc1cc(SC)nc(C=C)n1 + BrBr -> C#Cc1cc(SC)nc(C(Br)CBr)n1                                  addition of bromine to the C=C bond                 -1.151   -0.637   10.8
C#Cc1cc(SC)nc([N+](=O)[O-])n1 + 3 [H][H] -> C#Cc1cc(SC)nc(N)n1 + 2 O                      reduction of the nitro group with hydrogen          -5.468   -5.319   89.9
C#Cc1nc(C=C)cc(C(C)=O)n1 + C#N -> C#Cc1nc(C=C)cc(C(C)(O)C#N)n1                            addition of hydrogen cyanide to the carbonyl group  -0.446   0.067    -1.1